**Calculated conformers (isolated molecules, atoms numbered as in the SMILES, hydrogens last, ±0.004 eV)**

NC(=O)CC(=O)OC(=O)CBr:

conformer: shape | ΔE (eV)
1: H12-N1-C2-O3 6°; N1-C2-C4-C5 24°; C2-C4-C5-O6 -20°; C4-C5-O7-C8 163°; C5-O7-C8-O9 141°; hydrogen bond N1-H···O6 2.01 Å | 0.000
2: H12-N1-C2-O3 -6°; N1-C2-C4-C5 -27°; C2-C4-C5-O6 27°; C4-C5-O7-C8 167°; C5-O7-C8-O9 -37°; hydrogen bond N1-H···O6 2.02 Å | 0.026
3: H12-N1-C2-O3 7°; N1-C2-C4-C5 169°; C2-C4-C5-O6 134°; C4-C5-O7-C8 -18°; C5-O7-C8-O9 -30° | 0.029
4: H12-N1-C2-O3 5°; N1-C2-C4-C5 -178°; C2-C4-C5-O6 130°; C4-C5-O7-C8 -18°; C5-O7-C8-O9 -31° | 0.029
5: H12-N1-C2-O3 1°; N1-C2-C4-C5 -136°; C2-C4-C5-O6 123°; C4-C5-O7-C8 -31°; C5-O7-C8-O9 -30° | 0.033

NC(=O)CC(=O)OC(=O)CC(F)F:

1: H14-N1-C2-O3 -1°; N1-C2-C4-C5 -133°; C2-C4-C5-O6 122°; C4-C5-O7-C8 -33°; C5-O7-C8-O9 -26° | 0.000
2: H14-N1-C2-O3 5°; N1-C2-C4-C5 172°; C2-C4-C5-O6 133°; C4-C5-O7-C8 -20°; C5-O7-C8-O9 -26° | 0.037
3: H14-N1-C2-O3 -166°; N1-C2-C4-C5 -165°; C2-C4-C5-O6 -137°; C4-C5-O7-C8 23°; C5-O7-C8-O9 28° | 0.037
4: H14-N1-C2-O3 6°; N1-C2-C4-C5 37°; C2-C4-C5-O6 -38°; C4-C5-O7-C8 50°; C5-O7-C8-O9 9°; hydrogen bond N1-H···O6 2.06 Å | 0.054
5: H14-N1-C2-O3 -4°; N1-C2-C4-C5 -22°; C2-C4-C5-O6 18°; C4-C5-O7-C8 175°; C5-O7-C8-O9 135°; hydrogen bond N1-H···O6 2.01 Å | 0.054

NC(=O)CC(=O)OC(=O)CC1CC1:

1: H14-N1-C2-O3 -174°; N1-C2-C4-C5 -11°; C2-C4-C5-O6 10°; C4-C5-O7-C8 -169°; C5-O7-C8-O9 -124°; hydrogen bond N1-H···O6 1.97 Å | 0.000
2: H14-N1-C2-O3 -4°; N1-C2-C4-C5 -18°; C2-C4-C5-O6 21°; C4-C5-O7-C8 73°; C5-O7-C8-O9 8°; hydrogen bond N1-H···O6 2.01 Å | 0.033
3: H14-N1-C2-O3 2°; N1-C2-C4-C5 9°; C2-C4-C5-O6 -3°; C4-C5-O7-C8 78°; C5-O7-C8-O9 -1°; hydrogen bond N1-H···O6 2.00 Å | 0.035
4: H14-N1-C2-O3 166°; N1-C2-C4-C5 166°; C2-C4-C5-O6 135°; C4-C5-O7-C8 -21°; C5-O7-C8-O9 -23° | 0.036

NC(=O)CC(=O)OC(=O)CC1CCC1:

1: H15-N1-C2-O3 -170°; N1-C2-C4-C5 -33°; C2-C4-C5-O6 33°; C4-C5-O7-C8 -177°; C5-O7-C8-O9 100°; hydrogen bond N1-H···O6 2.02 Å | 0.000
2: H15-N1-C2-O3 173°; N1-C2-C4-C5 21°; C2-C4-C5-O6 -19°; C4-C5-O7-C8 153°; C5-O7-C8-O9 -33°; hydrogen bond N1-H···O6 2.00 Å | 0.002
3: H15-N1-C2-O3 161°; N1-C2-C4-C5 156°; C2-C4-C5-O6 132°; C4-C5-O7-C8 -21°; C5-O7-C8-O9 -14° | 0.009
4: H15-N1-C2-O3 168°; N1-C2-C4-C5 38°; C2-C4-C5-O6 -38°; C4-C5-O7-C8 45°; C5-O7-C8-O9 12°; hydrogen bond N1-H···O6 2.04 Å | 0.018

NC(=O)CC(=O)OC(=O)Cc1ccco1:

1: H16-N1-C2-O3 -163°; N1-C2-C4-C5 -51°; C2-C4-C5-O6 51°; C4-C5-O7-C8 163°; C5-O7-C8-O9 129°; hydrogen bond N1-H···O6 2.11 Å | 0.000
2: H16-N1-C2-O3 -170°; N1-C2-C4-C5 -33°; C2-C4-C5-O6 30°; C4-C5-O7-C8 162°; C5-O7-C8-O9 132°; hydrogen bond N1-H···O6 2.02 Å | 0.033
3: H16-N1-C2-O3 3°; N1-C2-C4-C5 64°; C2-C4-C5-O6 47°; C4-C5-O7-C8 66°; C5-O7-C8-O9 7°; hydrogen bond N1-H···O9 2.08 Å | 0.117
4: H16-N1-C2-O3 169°; N1-C2-C4-C5 35°; C2-C4-C5-O6 -34°; C4-C5-O7-C8 48°; C5-O7-C8-O9 17°; hydrogen bond N1-H···O6 2.03 Å | 0.130
5: H16-N1-C2-O3 3°; N1-C2-C4-C5 64°; C2-C4-C5-O6 47°; C4-C5-O7-C8 66°; C5-O7-C8-O9 6°; hydrogen bond N1-H···O9 2.08 Å | 0.139

NCC(=O)OC(=O)CC(=O)O:

1: H12-N1-C2-C3 59°; N1-C2-C3-O4 -1°; C2-C3-O5-C6 158°; C3-O5-C6-O7 160°; O5-C6-C8-C9 -47° | 0.000
2: H12-N1-C2-C3 64°; N1-C2-C3-O4 148°; C2-C3-O5-C6 158°; C3-O5-C6-O7 157°; O5-C6-C8-C9 -47° | 0.032
3: H12-N1-C2-C3 60°; N1-C2-C3-O4 14°; C2-C3-O5-C6 -37°; C3-O5-C6-O7 -22°; O5-C6-C8-C9 -75° | 0.046
4: H12-N1-C2-C3 -86°; N1-C2-C3-O4 151°; C2-C3-O5-C6 -46°; C3-O5-C6-O7 -26°; O5-C6-C8-C9 179°; hydrogen bond O11-H···O7 1.77 Å | 0.092
5: H12-N1-C2-C3 169°; N1-C2-C3-O4 -132°; C2-C3-O5-C6 70°; C3-O5-C6-O7 6°; O5-C6-C8-C9 81°; hydrogen bond N1-H···O10 2.19 Å | 0.104